Distorted molecules, calculated positions (Å), displacements from the relaxed shape (Å), forces (eV/Å, ±0.009) and work on the way back, half of force times distance (eV). Atoms in the order of the SMILES, hydrogens last

NC(=O)C(CO)CO

atom	x (Å)	y (Å)	z (Å)	dx (Å)	dy (Å)	dz (Å)	Fx (eV/Å)	Fy (eV/Å)	Fz (eV/Å)	work (eV)
N1	-2.223	-0.327	0.206	-0.068	-0.013	-0.039	6.573	0.638	3.799	0.302
C2	-1.182	0.352	-0.415	0.000	0.000	0.000	-1.623	-0.445	-0.253	0.000
O3	-1.365	0.870	-1.509	0.000	0.000	0.000	0.298	0.098	0.028	0.000
C4	0.160	0.436	0.305	0.000	0.000	0.000	-0.222	-0.131	0.120	0.000
C5	0.752	-0.942	0.568	0.000	0.000	0.000	0.019	-0.011	0.024	0.000
O6	-0.012	-1.569	1.600	0.000	0.000	0.000	-0.026	0.021	-0.016	0.000
C7	1.122	1.297	-0.503	0.000	0.000	0.000	-0.029	0.020	-0.055	0.000
O8	1.414	0.730	-1.764	0.000	0.000	0.000	-0.010	0.009	0.024	0.000
H9	-1.900	-0.895	1.026	0.000	0.000	0.000	-0.965	0.667	-1.282	0.000
H10	-3.011	-0.486	-0.250	0.000	0.000	0.000	-3.969	-0.853	-2.391	0.000
H11	-0.006	0.909	1.277	0.000	0.000	0.000	0.000	-0.003	0.016	0.000
H12	1.789	-0.821	0.891	0.000	0.000	0.000	-0.014	0.003	-0.010	0.000
H13	0.743	-1.540	-0.343	0.000	0.000	0.000	0.000	-0.001	-0.007	0.000
H14	0.299	-2.470	1.702	0.000	0.000	0.000	-0.017	0.009	0.001	0.000
H15	0.702	2.299	-0.614	0.000	0.000	0.000	0.005	-0.011	0.003	0.000
H16	2.069	1.381	0.031	0.000	0.000	0.000	-0.025	-0.015	0.004	0.000
H17	0.580	0.764	-2.247	0.000	0.000	0.000	0.008	0.003	-0.005	0.000

Sum of the work: 0.302 eV. Energy above the relaxed shape: 0.288 eV

N#Cc1ccc(C/C=C/C(F)(F)F)cc1

atom	x (Å)	y (Å)	z (Å)	dx (Å)	dy (Å)	dz (Å)	Fx (eV/Å)	Fy (eV/Å)	Fz (eV/Å)	work (eV)
N1	-2.485	0.691	4.694	0.002	0.048	-0.021	-1.914	0.502	2.339	0.014
C2	-1.779	0.468	3.836	-0.007	0.002	0.014	2.204	-0.369	-2.650	0.027
C3	-0.880	0.252	2.732	0.005	0.009	0.015	0.886	-0.404	-1.069	0.008
C4	-0.142	1.311	2.139	0.032	0.000	-0.030	-1.578	-0.786	1.660	0.050
C5	0.699	1.070	1.086	0.011	-0.016	-0.019	0.213	1.461	0.563	0.016
C6	0.884	-0.180	0.611	0.030	0.014	0.033	0.258	-1.604	-1.904	0.039
C7	1.765	-0.422	-0.608	0.002	0.001	-0.012	0.848	0.358	1.477	0.008
C8	1.109	-0.304	-1.925	0.017	-0.023	0.009	-1.795	0.538	-0.315	0.023
C9	-0.194	-0.014	-2.142	-0.004	-0.031	-0.026	1.092	0.130	2.603	0.038
C10	-0.787	0.130	-3.435	0.013	-0.015	0.033	-1.522	0.755	-3.027	0.066
F11	0.065	-0.039	-4.456	-0.004	0.029	0.003	0.019	-0.540	0.272	0.007
F12	-1.303	1.388	-3.682	0.015	0.019	-0.031	0.162	-1.093	0.873	0.023
F13	-1.831	-0.746	-3.615	-0.024	-0.020	0.014	0.952	0.797	0.203	0.018
C14	0.154	-1.236	1.136	0.019	0.015	0.003	0.147	-1.325	-0.128	0.009
C15	-0.700	-1.052	2.192	0.031	-0.009	-0.004	-1.251	0.732	1.492	0.026
H16	-0.291	2.272	2.585	0.007	-0.031	0.007	0.168	0.548	-0.143	0.008
H17	1.248	1.893	0.679	0.009	-0.022	-0.001	0.235	0.326	-0.280	0.002
H18	2.204	-1.422	-0.502	0.004	0.001	0.036	0.012	0.149	-0.193	0.003
H19	2.625	0.295	-0.546	0.022	0.020	0.013	-0.612	-0.573	-0.258	0.014
H20	1.739	-0.432	-2.772	0.016	0.004	0.028	0.420	-0.195	-0.618	0.006
H21	-0.891	0.205	-1.313	-0.017	0.020	-0.017	0.499	-0.295	-0.453	0.003
H22	0.268	-2.257	0.739	0.014	-0.009	0.010	0.042	0.654	0.097	0.002
H23	-1.289	-1.852	2.667	-0.004	0.012	0.041	0.512	0.235	-0.539	0.011

Sum of the work: 0.420 eV. Energy above the relaxed shape: 0.424 eV

O=C/C=N/CF

atom	x (Å)	y (Å)	z (Å)	dx (Å)	dy (Å)	dz (Å)	Fx (eV/Å)	Fy (eV/Å)	Fz (eV/Å)	work (eV)
O1	-2.545	1.253	-1.026	-0.029	-0.024	0.021	-1.081	0.583	-1.712	0.009
C2	-1.813	0.916	-0.166	-0.013	0.005	-0.019	1.500	-0.946	2.751	0.038
C3	-0.470	0.253	-0.385	0.023	0.006	0.002	-0.149	-0.035	0.564	0.001
N4	0.202	-0.104	0.658	0.017	-0.009	0.026	-0.808	0.567	-1.282	0.026
C5	1.453	-0.743	0.475	0.008	-0.012	0.018	0.795	0.559	-0.438	0.004
F6	1.809	-0.951	-0.860	-0.002	-0.036	0.004	-0.076	0.212	0.248	0.003
H7	-2.067	1.014	0.930	-0.005	-0.029	0.016	0.138	0.045	-0.637	0.006
H8	-0.205	0.100	-1.436	-0.023	0.008	-0.018	0.298	-0.077	0.313	0.007
H9	1.417	-1.720	0.911	0.013	-0.009	-0.019	-0.019	-0.466	0.477	0.003
H10	2.253	-0.122	0.937	0.045	-0.004	0.007	-0.599	-0.442	-0.282	0.014

Sum of the work: 0.111 eV. Energy above the relaxed shape: 0.111 eV